Distorted molecules, calculated positions (Å) and forces (meV/Å, ±9). Atoms in the order of the SMILES, hydrogens last

## O=C(COc1ccccc1)C(=O)C[C@H]1CO1

Energy above the relaxed shape: 6772 meV

28
positions, forces
O 0.642 1.113 3.035 568 -1409 984
C 1.263 0.668 2.098 -1538 2547 -2115
C 2.004 -0.715 1.916 1108 4719 -5344
O 1.989 -1.168 0.522 -3282 17 1073
C 0.567 -1.447 0.057 3218 235 4722
C -0.480 -1.522 1.083 -644 -1542 -11600
C -1.711 -1.847 0.295 403 793 1565
C -1.804 -2.098 -1.093 3340 268 2068
C -0.548 -2.126 -1.845 -4809 1180 6006
C 0.599 -1.802 -1.293 -10584 1598 8660
C 1.196 1.700 0.818 1725 -4190 1062
O 2.190 1.715 0.177 2717 774 -1456
C -0.005 2.259 0.333 -4924 2256 7809
C -0.298 2.392 -1.007 6043 10428 2285
C -0.902 1.606 -1.770 -7127 -9367 -5969
O -1.651 2.791 -1.504 723 -510 1209
H 1.549 -1.262 2.572 -2122 -3993 3657
H 3.023 -0.506 2.066 1279 -105 679
H -0.459 -1.331 2.041 192 962 4569
H -2.613 -1.788 0.908 -37 -371 -395
H -2.720 -2.435 -1.496 -715 0 -508
H -0.708 -2.411 -2.727 -329 -2163 -7266
H 1.335 -1.871 -1.746 12484 -697 -7025
H -0.859 1.821 0.896 279 -749 -464
H -0.178 3.261 0.967 838 -1261 -1672
H 0.398 3.183 -1.338 -87 -821 -1022
H -0.736 1.395 -2.788 692 165 -1137
H -1.368 0.665 -1.315 587 1233 -375

## COc1ccc(CC(=N)OC(C)=O)cc1

Energy above the relaxed shape: 1618 meV

28
positions, forces
C 2.223 -1.895 3.120 -1150 -2867 2682
O 2.117 -2.285 1.795 -480 1948 -1023
C 1.637 -1.247 0.970 1198 -3503 230
C 1.243 -0.035 1.421 -774 3713 -308
C 0.813 0.941 0.443 728 -3090 50
C 0.802 0.548 -0.913 -2097 4864 118
C 0.162 1.575 -1.982 1607 -1426 696
C -1.157 1.104 -2.519 1167 583 1661
N -1.405 1.147 -3.734 585 -107 -220
O -2.037 0.544 -1.525 549 -2272 -4127
C -2.402 1.180 -0.494 1926 4526 3908
C -3.029 0.292 0.547 -2227 -613 -3887
O -2.034 2.369 -0.288 -1645 -2670 -369
C 1.216 -0.656 -1.310 135 -3691 268
C 1.589 -1.641 -0.364 -410 2724 -899
H 2.673 -2.860 3.592 -757 1964 -284
H 1.194 -1.689 3.602 1331 -480 -722
H 2.815 -1.037 3.368 716 444 -445
H 1.284 0.373 2.452 29 -982 -748
H 0.400 1.840 0.809 -217 988 -38
H -0.005 2.521 -1.491 159 253 64
H 0.878 1.677 -2.842 -885 24 780
H -2.278 0.733 -3.903 -1789 -490 -611
H -3.835 -0.303 -0.021 763 981 1065
H -3.418 0.842 1.324 -838 1090 1613
H -2.390 -0.463 0.850 1704 -1146 687
H 1.024 -1.012 -2.310 363 273 -342
H 1.867 -2.587 -0.735 311 -1037 199